# Isomers, calculated (isolated molecules, 298.15 K, machine-learned potential, ±2 kJ/mol)

## C12H11N

isomer	ΔH relative to the lowest isomer listed (kJ/mol)
C#CCC1=C[C@H]1c1ccc(N)cc1	345
CC#CC1=C[C@H]1c1ccc(N)cc1	318
C#CC1=C[C@H](c2ccc(N)cc2)C1	241
Cc1ccc([C@H]2C=C2CC#N)cc1	201
N#CC[C@H]1C=C(c2ccccc2)C1	95
N#Cc1ccc(C2=CCCC2)cc1	0

## C10H9FO

isomer	ΔH relative to the lowest isomer listed (kJ/mol)
COc1ccc([C@H]2C=C2F)cc1	160
CO[C@H]1C=C1c1ccc(F)cc1	113
F[C@@H]1C=C[C@@H](c2ccco2)C=C1	0

## C9H9BN2O2

isomer	ΔH relative to the lowest isomer listed (kJ/mol)
N#Cc1ccc(N2C[C@H]2B(O)O)cc1	183
N#Cc1ccc([C@H]2N[C@H]2B(O)O)cc1	169
N#Cc1ccc(CC(=N)B(O)O)cc1	103
OB(O)c1cc(-c2ccccc2)n[nH]1	69
OB(O)c1ccc(-c2ccncc2)[nH]1	49
Nc1cc(B(O)O)cc2cccnc12	18
Nc1cccc2ccc(B(O)O)nc12	0

## C7H16N2O

isomer	ΔH relative to the lowest isomer listed (kJ/mol)
CC(=O)NC[C@H](C)N(C)C	7
CC(=O)N[C@H](C)CN(C)C	0

## C16H26N3O3PS

isomer	ΔH relative to the lowest isomer listed (kJ/mol)
Cc1ncnc(S[C@H]2CO[C@H]3C[C@H]([P@](C)CCO)NCC[C@H]32)c1O	14
Cc1ncnc(S[C@H]2CO[C@H]3C[C@H]([P@@](C)CCO)NCC[C@H]32)c1O	10
Cc1ncnc(S[C@H]2CO[C@H]3C[C@H]([P@@](C)CCO)NCC[C@@H]32)c1O	3
Cc1ncnc(S[C@H]2CO[C@H]3C[C@@H]([P@](C)CCO)NCC[C@@H]32)c1O	0

## C9H16O3

isomer	ΔH relative to the lowest isomer listed (kJ/mol)
COC(=O)[C@H]1CO[C@H](C(C)C)C1	50
CC(=O)O[C@H]1C[C@H](C(C)C)CO1	17
CC(C)(C)[C@H]1C[C@@H](C(=O)O)CO1	0